Reaction enthalpies from bond strengths, calculated (gas phase, 298.15 K, bond dissociation enthalpies in kcal/mol, from a machine-learned potential, ±0.4 kcal/mol)

COCCl + OO (hydrogen peroxide) -> OOCCl + CO (methanol): ΔH -1.5 kcal/mol
  broken: O-C in COCCl 84.1, O-O in OO (hydrogen peroxide) 50.1
  formed: O-O in OOCCl 43.9, C-O in CO (methanol) 91.8

COCC=CC=O + ClCl (chlorine) -> O=CCl + COCC=CCl: ΔH -22.1 kcal/mol
  broken: C-C in COCC=CC=O 98.2, Cl-Cl in ClCl (chlorine) 57.8
  formed: C-Cl in O=CCl 82.9, C-Cl in COCC=CCl 95.2